Distorted molecules, calculated positions (Å), relaxed positions (Å), forces (kcal/mol/Å, ±0.2) and work on the way back, half of force times distance (kcal/mol). Atoms in the order of the SMILES, hydrogens last

# C=C/C=C(\C#N)C(=O)C(C)C

22
positions, relaxed positions, forces, work
C -2.410 1.247 3.444 -2.415 1.252 3.424 0.2 -20.2 -51.4 0.5
C -1.261 0.978 2.786 -1.270 0.987 2.780 -24.8 2.3 -1.6 0.1
C -1.266 0.399 1.461 -1.261 0.405 1.460 30.2 8.0 16.7 0.1
C -0.155 0.097 0.748 -0.153 0.109 0.745 -11.8 -5.8 -1.8 0.0
C 1.132 0.333 1.294 1.148 0.360 1.283 -19.5 -1.8 -10.6 -0.1
N 2.182 0.559 1.700 2.205 0.562 1.716 29.6 4.8 12.6 0.4
C -0.291 -0.531 -0.614 -0.289 -0.510 -0.619 2.5 2.5 -13.2 0.1
O -1.405 -0.771 -1.045 -1.393 -0.758 -1.055 14.4 -0.4 3.0 0.1
C 1.019 -0.748 -1.444 0.977 -0.763 -1.406 -60.7 -39.0 37.7 2.3
C 0.743 -1.797 -2.509 0.743 -1.784 -2.506 5.9 1.5 16.9 0.0
C 1.438 0.547 -1.945 1.464 0.574 -1.979 11.8 41.8 -57.8 1.7
H -2.392 1.679 4.386 -2.417 1.687 4.413 -1.9 16.0 36.2 0.6
H -3.375 1.042 2.961 -3.372 1.034 2.970 9.8 1.3 8.6 0.0
H -0.336 1.241 3.240 -0.316 1.208 3.243 16.1 0.0 5.4 0.2
H -2.196 0.205 1.020 -2.210 0.180 0.986 -26.9 -7.4 -14.9 0.5
H 1.725 -1.121 -0.730 1.734 -1.130 -0.708 15.7 -6.5 9.1 0.2
H 0.386 -2.739 -2.093 0.402 -2.735 -2.099 3.0 2.5 2.4 0.0
H 1.648 -1.966 -3.053 1.668 -1.954 -3.056 12.5 -5.6 -10.8 0.1
H -0.007 -1.442 -3.170 -0.016 -1.428 -3.200 -15.0 7.3 -15.6 0.4
H 0.721 0.961 -2.699 0.732 0.963 -2.686 9.5 -8.0 15.4 0.1
H 2.381 0.439 -2.478 2.405 0.425 -2.505 3.1 -1.2 -4.0 0.1
H 1.638 1.311 -1.226 1.630 1.319 -1.202 -3.5 7.8 17.8 0.3

Sum of the work: 7.6 kcal/mol. Energy above the relaxed shape: 7.4 kcal/mol

# C=C(C)C/C=C/S(C)(=O)=O

22
positions, relaxed positions, forces, work
C 1.974 2.436 1.567 1.976 2.421 1.563 -2.2 -37.1 -10.8 0.3
C 1.770 1.237 0.975 1.760 1.244 0.975 -4.7 27.7 -2.2 0.1
C 2.243 -0.074 1.538 2.241 -0.053 1.552 12.1 13.3 1.2 0.1
C 1.019 1.199 -0.340 1.002 1.151 -0.328 -18.4 -40.0 9.9 1.2
C -0.280 0.399 -0.176 -0.281 0.393 -0.166 -8.4 41.0 33.0 0.0
C -0.579 -0.739 -0.757 -0.557 -0.754 -0.781 32.1 -19.4 -38.6 1.0
S -2.050 -1.572 -0.435 -2.048 -1.610 -0.442 81.6 -151.6 -106.4 3.3
C -2.926 -1.515 -1.971 -2.945 -1.490 -1.959 -13.7 9.3 15.2 0.3
O -1.702 -2.985 -0.225 -1.718 -2.991 -0.242 -5.6 43.4 -7.0 0.0
O -2.776 -0.936 0.503 -2.775 -0.885 0.559 -88.5 88.1 116.4 5.5
H 1.626 3.349 1.133 1.617 3.343 1.126 -2.4 7.1 -2.7 0.0
H 2.502 2.449 2.491 2.520 2.489 2.495 7.0 6.9 13.4 0.2
H 2.897 -0.574 0.806 2.879 -0.577 0.838 -6.9 -0.3 7.7 0.2
H 1.418 -0.716 1.810 1.405 -0.715 1.775 -6.5 -7.0 -5.1 0.1
H 2.800 0.102 2.462 2.806 0.111 2.467 2.0 -0.6 -5.1 0.0
H 0.767 2.178 -0.698 0.777 2.157 -0.684 0.8 12.6 -1.9 -0.1
H 1.603 0.665 -1.088 1.623 0.658 -1.080 4.4 3.2 -3.5 0.0
H -1.052 0.781 0.541 -1.017 0.796 0.522 19.9 -2.5 -14.2 0.5
H 0.123 -1.219 -1.481 0.119 -1.255 -1.462 -17.9 5.5 15.3 0.1
H -3.179 -0.480 -2.125 -3.178 -0.446 -2.153 0.2 10.1 -7.6 0.3
H -3.868 -2.049 -1.825 -3.855 -2.068 -1.815 6.8 -3.7 1.9 0.1
H -2.361 -1.924 -2.779 -2.351 -1.921 -2.759 8.6 -5.9 -8.7 -0.1

Sum of the work: 13.1 kcal/mol. Energy above the relaxed shape: 12.6 kcal/mol